Geometry and vibrations, calculated (isolated molecules, Å, at the energy minimum)

CS(=O)(=O)c1c[nH]c2cc(O)ccc12, C9H9NO3S:

Harmonic vibrations (cm^-1): 45, 74, 103, 153, 217, 218, 270, 287, 308, 316, 340, 368, 405, 437, 461, 483, 515, 523, 571, 628, 635, 637, 757, 764, 787, 814, 828, 845, 850, 958, 966, 971, 977, 1038, 1107, 1154, 1164, 1180, 1221, 1262, 1276, 1339, 1352, 1360, 1374, 1376, 1443, 1460, 1463, 1489, 1558, 1567, 1637, 1686, 3058, 3162, 3172, 3174, 3206, 3208, 3274, 3680, 3849
Zero-point energy: 4.699 eV
Entropy at 298.15 K (vibrations below 60 cm^-1 counted as 60): 456.0 J/(mol K)
Rotational constants (GHz): 1.483, 0.383, 0.327

23
CS(=O)(=O)c1c[nH]c2cc(O)ccc12 C9H9NO3S
C 0.2484 -2.0828 -1.4231
H 3.2741 2.3574 1.3993
C -1.2587 1.5585 0.9198
O 1.9067 2.2489 -1.0387
H -2.8864 -2.1369 -0.0764
H 2.6286 0.7061 1.1806
S 1.2676 2.3809 0.2381
C -1.9042 -1.7649 -0.3285
H 0.8897 -2.7219 -2.0170
C 2.3850 1.7321 1.4439
C 0.6888 -0.8306 -1.0390
C -0.0736 1.2917 0.2900
H 1.6626 -0.4695 -1.3374
C -0.1649 -0.0257 -0.2782
N -2.0846 0.4777 0.7796
H -3.0244 0.4252 1.1247
H -1.5606 2.4484 1.4429
C -1.0329 -2.5427 -1.0680
O -1.4725 -3.7787 -1.4462
O 0.8164 3.6601 0.7027
H -0.7813 -4.2150 -1.9481
C -1.4459 -0.5063 0.0546
H 1.9221 1.7881 2.4245

CS(=O)(=O)c1c[nH]c2cc([N+](=O)[O-])ccc12, C9H8N2O4S:

Harmonic vibrations (cm^-1): 41, 48, 67, 92, 129, 204, 218, 224, 254, 270, 318, 348, 376, 391, 428, 468, 478, 516, 544, 565, 588, 606, 633, 714, 748, 767, 784, 801, 848, 851, 873, 902, 951, 970, 977, 988, 1038, 1088, 1122, 1148, 1174, 1246, 1262, 1303, 1347, 1354, 1379, 1382, 1385, 1439, 1460, 1462, 1485, 1527, 1556, 1586, 1641, 1669, 3058, 3163, 3175, 3210, 3230, 3240, 3272, 3675
Zero-point energy: 4.653 eV
Entropy at 298.15 K (vibrations below 60 cm^-1 counted as 60): 489.1 J/(mol K)
Rotational constants (GHz): 1.311, 0.249, 0.219

24
CS(=O)(=O)c1c[nH]c2cc([N+](=O)[O-])ccc12 C9H8N2O4S
H -1.3690 1.6897 0.2768
O -0.4191 -1.2120 3.8078
S -0.5824 -0.1473 2.8630
C 0.3978 -0.7451 -2.2589
O -0.7674 1.7803 -4.4358
H 0.2495 1.5489 4.2035
C 0.3771 -1.0022 -0.8935
H 1.5683 0.6754 3.3680
H 0.8594 -1.3954 -2.9853
N -0.2249 0.7431 -4.0874
H 1.3664 -2.8573 -0.5927
C -0.0482 -0.7328 1.3215
H -1.3230 2.1937 -2.1710
O -1.8533 0.4881 2.6800
C -0.8530 1.3096 -1.7717
C 0.6392 -1.9048 1.1389
C -0.2240 0.4222 -2.6551
C 0.5828 1.1186 3.2616
C -0.2366 -0.1330 0.0335
H 0.5688 1.8700 2.4762
C -0.8667 1.0338 -0.4190
N 0.8975 -2.0677 -0.1891
H 0.9413 -2.6289 1.8751
O 0.3197 -0.0470 -4.8463

CS(=O)(=O)c1ccc2c(C#N)c[nH]c2c1, C10H8N2O2S:

Harmonic vibrations (cm^-1): 36, 58, 94, 130, 160, 206, 217, 242, 264, 307, 340, 364, 427, 441, 452, 492, 519, 524, 533, 565, 624, 630, 630, 739, 766, 783, 800, 839, 848, 900, 930, 975, 978, 981, 1071, 1090, 1126, 1159, 1183, 1254, 1266, 1314, 1351, 1355, 1372, 1385, 1435, 1459, 1462, 1485, 1526, 1576, 1616, 1667, 2284, 3060, 3166, 3176, 3197, 3205, 3212, 3271, 3681
Zero-point energy: 4.538 eV
Entropy at 298.15 K (vibrations below 60 cm^-1 counted as 60): 471.5 J/(mol K)
Rotational constants (GHz): 1.494, 0.286, 0.254

23
CS(=O)(=O)c1ccc2c(C#N)c[nH]c2c1 C10H8N2O2S
O 1.8729 2.1193 2.4773
C -2.4199 -0.5648 -1.7076
S 2.2380 1.0909 1.5496
H -2.0604 -1.2178 -3.7956
C 0.7957 0.6244 0.6466
H 1.7951 -0.5872 3.1457
H -0.5130 1.0788 2.2892
N -4.9681 -0.7655 -1.3798
C -1.7079 -0.8581 -2.8453
H 1.9336 0.1768 -1.1152
H -2.5736 0.3856 1.0725
C -3.8241 -0.6807 -1.5434
O 3.2986 1.2955 0.6062
C -1.4780 -0.1198 -0.7202
C -1.6026 0.3253 0.6018
C -0.4593 0.6996 1.2789
C 2.6253 -0.3589 2.4834
C -0.2089 -0.1718 -1.3298
H 0.3464 -0.7520 -3.2939
H 2.8243 -1.1788 1.7996
H 3.5159 -0.1134 3.0580
N -0.3840 -0.6230 -2.6192
C 0.9539 0.1954 -0.6591

CS(=O)(=O)c1ccc2c(C3CC3)c[nH]c2c1, C12H13NO2S:

Harmonic vibrations (cm^-1): 33, 36, 59, 106, 122, 168, 203, 219, 227, 247, 303, 326, 347, 364, 410, 429, 441, 507, 514, 539, 568, 618, 629, 647, 733, 769, 782, 795, 800, 826, 835, 842, 896, 904, 930, 938, 973, 975, 979, 1052, 1053, 1080, 1087, 1108, 1118, 1134, 1153, 1181, 1204, 1222, 1254, 1260, 1317, 1334, 1350, 1369, 1382, 1404, 1446, 1460, 1463, 1472, 1489, 1514, 1521, 1600, 1618, 1666, 3059, 3146, 3148, 3153, 3165, 3175, 3190, 3201, 3210, 3234, 3246, 3256, 3690
Zero-point energy: 6.275 eV
Entropy at 298.15 K (vibrations below 60 cm^-1 counted as 60): 500.7 J/(mol K)
Rotational constants (GHz): 1.379, 0.233, 0.212

29
CS(=O)(=O)c1ccc2c(C3CC3)c[nH]c2c1 C12H13NO2S
C -1.9692 -0.9823 -1.4589
H 1.0340 -1.8932 -3.1726
C 0.5324 1.7933 1.1244
H -1.3915 2.5912 0.6070
C 1.1477 -0.3923 0.3007
O 2.3833 3.3807 2.0201
S 0.9597 3.2177 2.0649
C 1.4643 0.7446 1.0191
O 0.0898 4.2901 1.6749
H 1.1253 1.9062 4.0178
C 0.8297 -2.8249 -2.6671
C -0.1514 -2.7750 -1.5222
H 2.4332 0.8594 1.4830
C -0.7155 1.7515 0.5246
H -2.9528 0.8442 -1.0162
H -0.5313 2.5471 3.7644
C -0.1087 -0.4772 -0.3149
H 0.0547 -3.4574 -0.7075
H 0.7718 3.6296 4.3372
C -0.7372 -1.4789 -1.1277
H -1.2424 -2.8781 -3.4508
H 1.6658 -3.5028 -2.5896
H -0.6362 -4.4869 -2.8527
C -1.0167 0.5992 -0.1951
H 1.8633 -1.1966 0.2001
C -0.5443 -3.4123 -2.8244
N -2.1428 0.2655 -0.9036
C 0.5318 2.7660 3.7205
H -2.7466 -1.4284 -2.0553